Isomers of C4H11BN2O3, calculated (isolated molecules, 298.15 K, machine-learned potential, ±0.5 kcal/mol)

isomer	enthalpy above the lowest of these (kcal/mol)
ON[C@]1(B(O)O)CCNC1	41.5
ON[C@H]1CN[C@H](B(O)O)C1	38.6
OCOB(O)N1CCNC1	0.0